Reaction enthalpies from bond strengths, computed (gas phase, 298.15 K, bond dissociation enthalpies in kJ/mol, from a machine-learned potential, ±2 kJ/mol)

FCc1ccncc1 + CCl → C + FCc1ccncc1Cl
Broken: H-C in FCc1ccncc1 473.2, C-Cl in CCl 349.7
Formed: H-C in C 438.0, C-Cl in FCc1ccncc1Cl 406.6
ΔH = 822.9 - 844.6 = -21.7 kJ/mol